Computed geometry (isolated molecules, Å, at the energy minimum)

15
C4H8ClFO
H -1.6906 1.5318 0.0079
H -0.2591 -0.7632 1.2039
H 1.2180 0.6635 -0.2922
C 0.1489 0.5232 -0.4720
F 1.9468 -1.6939 0.1030
H -0.3520 2.6114 -0.3806
O -0.4063 1.7975 1.5302
C -0.6205 1.6845 0.1312
Cl -1.9020 -1.2642 -0.3887
C 0.6555 -1.9456 -0.3381
H 0.3318 -2.8949 0.0822
C -0.2415 -0.8158 0.1181
H 0.5002 2.0747 1.6744
H 0.6736 -2.0087 -1.4258
H -0.0030 0.4997 -1.5534
SMILES: OCC[C@@H](Cl)CF